Reaction thermochemistry, computed (isolated molecules, 298.15 K, machine-learned potential, ±0.7 kcal/mol):

reaction                                                                            type                                ΔH (kcal/mol)  ΔG (kcal/mol)
NC(=O)C1CCN(F)CC1 + chlorine, ClCl → NC(=O)C1(Cl)CCN(F)CC1 + hydrogen chloride, Cl  chlorination of a saturated carbon  -32.3          -31.4
NC(=O)C1CCN(F)CC1 + methane, C → CC1CCN(F)CC1 + formamide, NC=O                     exchange of groups with methane     6.3            3.9
NC(=O)C1CCN(F)CC1 + water, O → ammonia, N + O=C(O)C1CCN(F)CC1                       hydrolysis of the C(=O)-N bond      -0.2           -0.2
NC(=O)C1CCN(F)CC1 + chlorine, ClCl → NC(=O)C1CCN(F)C(Cl)C1 + hydrogen chloride, Cl  chlorination of a saturated carbon  -33.0          -32.7